## Calculated geometry and vibrations (gas phase, Å, at the energy minimum)

### O/N=C\c1ccsn1, C4H4N2OS

12
C4H4N2OS
O -0.45 -2.10 0.75
N -1.19 -1.22 1.54
C -1.02 0.00 1.22
C -0.19 0.60 0.17
C 0.65 -0.02 -0.79
C 1.24 0.92 -1.58
S 0.73 2.46 -1.09
N -0.23 1.93 0.12
H -0.69 -2.95 1.12
H -1.58 0.70 1.82
H 0.79 -1.08 -0.87
H 1.93 0.77 -2.40

Harmonic vibrations (cm^-1): 56, 188, 210, 314, 422, 488, 524, 531, 672, 698, 770, 820, 850, 870, 914, 924, 927, 965, 1095, 1261, 1315, 1348, 1396, 1442, 1514, 1696, 3202, 3248, 3286, 3844
Zero-point energy: 51.2 kcal/mol
Entropy at 298.15 K (vibrations below 60 cm^-1 counted as 60): 351.1 J/(mol K)
Rotational constants (GHz): 5.276, 1.100, 0.910

### O/N=C\c1cnc[nH]1, C4H5N3O

13
C4H5N3O
O 1.51 -1.13 1.45
N 0.89 -0.09 2.17
C 0.05 0.56 1.45
C -0.31 0.38 0.06
C -1.21 1.10 -0.69
N -1.26 0.62 -1.97
C -0.41 -0.38 -1.99
N 0.19 -0.57 -0.80
H 2.10 -1.51 2.11
H -0.44 1.36 1.98
H -1.81 1.93 -0.37
H -0.19 -1.00 -2.85
H 0.88 -1.26 -0.54

Harmonic vibrations (cm^-1): 97, 190, 216, 330, 394, 533, 575, 621, 681, 696, 838, 847, 862, 910, 917, 934, 1024, 1120, 1157, 1266, 1284, 1329, 1370, 1393, 1452, 1493, 1577, 1703, 3194, 3254, 3265, 3668, 3853
Zero-point energy: 61.5 kcal/mol
Entropy at 298.15 K (vibrations below 60 cm^-1 counted as 60): 339.8 J/(mol K)
Rotational constants (GHz): 5.800, 1.513, 1.200